**Geometry (computed, gas phase, Å, at the energy minimum)**

21
C6H11NO2S
O 2.796 -1.221 2.090
H 3.888 -0.446 -0.911
H 4.534 -1.723 0.143
O -0.396 0.718 -0.939
H -4.164 -0.608 -0.931
N 1.698 -0.290 0.363
H -2.519 1.983 -0.825
C 0.454 -0.256 1.077
H -4.152 0.643 -2.178
H 1.700 0.064 -0.578
H -3.990 1.677 0.105
H -2.691 -0.292 -1.856
S -2.177 0.505 0.991
C -3.561 0.170 -1.395
C -3.133 1.207 -0.373
H 0.136 -1.258 1.374
H 4.761 -0.035 0.577
H 0.542 0.326 1.998
C -0.611 0.360 0.196
C 2.814 -0.784 0.952
C 4.071 -0.741 0.120
SMILES: CCSC(=O)CNC(C)=O

24
C10H11FOS
F -0.824 -3.256 -3.288
C 0.601 -2.599 -1.542
C 1.214 -1.573 -0.834
O 1.202 0.246 1.894
H -1.130 -0.746 -3.793
C -0.473 -0.959 -2.964
C 0.965 0.986 0.970
H -1.429 -0.097 2.393
H 0.760 -3.636 -1.289
H -0.067 1.774 3.335
H 1.859 -1.808 0.002
S -0.237 2.280 1.034
H -2.300 0.692 3.710
C -0.914 1.973 2.681
C 0.998 -0.239 -1.179
C 1.644 0.866 -0.381
C 0.149 0.056 -2.243
H 1.576 1.811 -0.919
C -0.231 -2.268 -2.596
H -2.745 1.026 2.032
C -1.910 0.828 2.701
H -0.032 1.087 -2.514
H -1.372 2.914 2.981
H 2.693 0.642 -0.191
SMILES: CCSC(=O)Cc1ccc(F)cc1

26
C7H15NO2S
O -1.621 0.340 -0.173
H -2.035 2.197 -1.141
C -0.696 -0.437 -0.073
H -0.563 4.303 -1.414
C -0.713 -1.586 0.917
H 0.125 2.210 -0.330
H 0.200 -4.065 0.973
C 0.609 -3.408 1.739
H -1.311 -1.269 1.783
H 0.903 0.986 -2.984
H 0.690 -1.169 3.195
H 1.631 -3.719 1.948
C 0.327 2.353 -1.392
S 0.745 -0.389 -1.091
H 2.258 -1.460 2.408
H -0.502 3.532 -2.999
C 1.228 -1.154 2.235
O -2.014 2.887 -1.812
N 0.615 -2.038 1.258
C -0.681 3.350 -1.938
H -1.253 -2.396 0.422
H 1.236 -0.133 1.857
H 1.334 2.764 -1.471
H 0.018 -3.529 2.658
H -0.772 0.820 -2.457
C 0.244 1.011 -2.118
SMILES: CN(C)CC(=O)SCCCO

25
C6H13NO3S2
O -0.575 -0.948 -1.433
C 2.075 -0.202 -1.367
H 1.495 0.503 -4.208
C -0.249 -0.897 -0.273
H 1.741 -0.963 -2.070
H -1.161 -2.289 1.005
H -2.159 1.018 2.065
C -1.072 0.853 2.078
H -0.075 0.447 -3.329
S 1.401 -0.507 0.261
C -1.316 -1.213 3.266
H -2.200 -0.926 0.561
O 2.866 2.082 -2.365
H 0.542 1.995 -3.993
H 3.159 -0.202 -1.289
O 0.685 2.057 -1.174
H -2.414 -1.154 3.285
H -0.635 1.327 1.200
H -1.023 -2.261 3.287
H -0.934 -0.729 4.162
H -0.657 1.327 2.964
N -0.748 -0.568 2.095
C 0.808 1.035 -3.556
C -1.184 -1.205 0.876
S 1.631 1.424 -2.045
SMILES: CN(C)CC(=O)SCS(C)(=O)=O

26
C9H13NO2S
H 1.301 -0.350 2.812
H 0.770 3.123 3.063
H -0.836 2.869 1.326
H 2.341 -0.870 -2.300
O 0.100 -0.297 -3.428
C 0.769 2.050 3.245
C -1.130 -0.509 -3.970
C -1.762 -1.525 -3.335
H -1.396 0.128 -4.793
H -1.101 1.291 0.586
H -0.457 -0.478 2.670
C -0.868 1.799 1.520
H 0.060 1.840 4.059
C 0.248 -1.204 -2.421
H 1.766 1.754 3.566
C 0.446 -0.075 2.190
S 1.472 0.145 -0.355
C 1.508 -1.134 -1.651
C 0.636 -0.815 0.879
H -1.674 1.596 2.241
C -0.862 -1.979 -2.318
N 0.425 1.357 2.016
H -2.742 -1.905 -3.562
H -1.012 -2.760 -1.594
O 0.294 -1.962 0.723
H 1.706 -2.087 -1.169
SMILES: CN(C)CC(=O)SCc1ccco1

31
C9H19NOS
H -0.883 0.620 -3.246
H -0.543 -1.445 2.497
H 0.433 -2.561 -1.761
H 2.163 -0.966 -1.859
H -1.084 -0.680 -4.439
H 0.263 0.454 -4.591
S -1.296 -1.141 -0.965
H 1.523 -0.122 3.097
H 2.136 0.285 -3.118
H -1.871 -0.675 1.612
C 1.531 -0.267 -2.400
C 1.265 0.611 2.332
H -0.702 0.331 4.206
H -0.085 1.473 0.095
C -0.577 1.698 1.041
C -0.244 0.658 2.109
H 1.113 0.449 -1.678
N 0.497 -0.992 -3.115
O 0.900 -1.779 0.363
H -0.244 2.684 1.368
H -2.017 1.082 3.293
H 1.797 0.341 1.422
C -0.200 -1.283 0.430
H 1.619 1.589 2.662
H -1.651 1.744 0.857
C -0.350 -0.100 -3.883
C -0.933 1.046 3.416
H -0.937 -2.462 -2.903
C -0.240 -1.893 -2.292
H -0.597 2.031 3.742
C -0.785 -0.731 1.708
SMILES: CN(C)CSC(=O)CC(C)(C)C